Reaction enthalpies from bond strengths (calculated, gas phase, 298.15 K, bond dissociation enthalpies in kcal/mol, ±0.5 kcal/mol):

CP(C)NC(C(N)=O)C(=O)O + Cl (hydrogen chloride) -> CP(C)NC(Cl)C(=O)O + NC=O (formamide)
Broken: C-C in CP(C)NC(C(N)=O)C(=O)O 70.2, Cl-H in Cl (hydrogen chloride) 103.0
Formed: C-Cl in CP(C)NC(Cl)C(=O)O 65.2, C-H in NC=O (formamide) 93.8
ΔH = 173.2 - 159.0 = 14.2 kcal/mol

CSC(N)C(=O)O + S (hydrogen sulfide) -> NS + CSCC(=O)O
Broken: N-C in CSC(N)C(=O)O 73.3, S-H in S (hydrogen sulfide) 90.9
Formed: N-S in NS 66.6, C-H in CSCC(=O)O 85.4
ΔH = 164.2 - 152.0 = 12.2 kcal/mol